# Geometry and vibrations, calculated (gas phase, Å, at the energy minimum)

## CCC(C)(C)c1nccn1[C@@H](O)[C@H](OC)c1cc(C)c(F)nn1, C16H23FN4O2

46
CCC(C)(C)c1nccn1[C@@H](O)[C@H](OC)c1cc(C)c(F)nn1
H -3.128 -2.162 -1.627
H 1.651 1.253 1.257
H 1.334 -0.357 3.135
H 2.711 -2.730 -4.123
H -2.308 -3.738 -1.731
C 0.828 -1.375 -2.824
C 2.594 -1.765 -4.609
H -0.344 2.316 0.087
C -2.421 -0.799 2.951
H 0.066 3.721 1.061
H -1.851 -0.294 -1.061
H -1.580 3.081 1.079
H -2.063 -2.189 1.242
C 1.799 0.615 3.295
C 1.348 1.617 2.240
O -1.165 -2.252 -0.972
C -0.161 1.939 2.258
C -1.003 0.684 2.299
H -1.531 3.033 3.536
H 2.329 -1.923 -5.653
N -1.866 0.421 3.256
C 1.546 -0.955 -3.918
H 1.548 0.950 4.300
C -2.189 -2.667 -1.862
C -0.526 2.805 1.043
C -0.123 -0.503 -2.279
C -0.127 -0.475 0.211
N 0.331 1.137 -3.823
F 1.873 0.822 -5.401
O 0.923 -1.378 0.432
H 2.878 0.478 3.247
H 0.985 -2.348 -2.383
C -0.479 2.759 3.511
C 1.218 0.339 -4.347
N -0.988 -0.331 1.365
H 0.125 3.668 3.497
H 0.543 -2.263 0.405
H -3.167 -1.250 3.581
H -1.919 -2.455 -2.898
C -1.894 -1.285 1.795
H -0.268 2.205 4.421
C -0.917 -0.864 -1.045
N -0.364 0.706 -2.762
H 1.874 2.565 2.381
H 0.329 0.489 0.028
H 3.550 -1.244 -4.595

Vibrational wavenumbers, cm⁻¹: 7, 25, 32, 37, 67, 75, 81, 111, 120, 128, 150, 156, 160, 175, 202, 210, 216, 226, 233, 250, 278, 287, 292, 314, 345, 367, 386, 388, 413, 420, 441, 456, 497, 509, 537, 554, 581, 620, 637, 657, 740, 747, 751, 761, 773, 787, 793, 838, 868, 875, 920, 928, 942, 944, 961, 991, 1011, 1021, 1028, 1035, 1069, 1069, 1090, 1094, 1111, 1134, 1159, 1168, 1173, 1177, 1188, 1211, 1221, 1236, 1246, 1251, 1277, 1292, 1300, 1311, 1339, 1362, 1365, 1375, 1403, 1412, 1420, 1423, 1430, 1435, 1444, 1446, 1453, 1483, 1486, 1488, 1489, 1500, 1500, 1502, 1503, 1510, 1511, 1515, 1516, 1535, 1564, 1603, 1651, 3017, 3032, 3034, 3043, 3045, 3050, 3052, 3072, 3083, 3108, 3116, 3117, 3122, 3124, 3127, 3146, 3148, 3151, 3189, 3206, 3256, 3295, 3790
Zero-point energy: 1006 kJ/mol
Entropy at 298.15 K (vibrations below 60 cm^-1 counted as 60): 675.0 J/(mol K)
Rotational constants (GHz): 0.441, 0.154, 0.135

## Fc1ccc(C=C=CCOC(F)(F)F)cc1, C11H8F4O

24
Fc1ccc(C=C=CCOC(F)(F)F)cc1
C 1.766 1.391 -3.362
H 2.138 2.535 -1.595
F -2.158 0.036 4.966
C 1.144 0.666 -1.178
C -1.774 0.887 4.006
C -0.005 -1.540 -0.867
F -2.890 1.282 3.381
H -0.411 -2.412 -1.369
C 0.612 -0.510 -1.715
C -0.091 -1.480 0.441
H 1.101 0.832 -0.109
C -1.365 -0.790 2.422
H -2.104 -0.458 1.697
H 1.302 0.102 -5.000
H -1.820 -1.495 3.118
C 1.724 1.622 -1.997
H 0.606 -1.793 2.374
F 2.326 2.316 -4.157
O -0.881 0.347 3.169
C 0.672 -0.706 -3.095
C 1.250 0.243 -3.931
C -0.184 -1.402 1.742
F -1.224 1.939 4.583
H 0.263 -1.612 -3.522

Vibrational wavenumbers, cm⁻¹: 16, 19, 29, 59, 96, 119, 149, 176, 251, 281, 313, 369, 416, 421, 425, 439, 456, 518, 550, 596, 620, 626, 644, 685, 717, 773, 780, 830, 856, 858, 888, 900, 959, 975, 981, 1033, 1067, 1085, 1115, 1147, 1178, 1190, 1218, 1258, 1269, 1273, 1296, 1312, 1322, 1338, 1412, 1442, 1483, 1520, 1554, 1641, 1657, 2018, 3064, 3128, 3150, 3158, 3184, 3186, 3216, 3218
Zero-point energy: 442 kJ/mol
Entropy at 298.15 K (vibrations below 60 cm^-1 counted as 60): 506.7 J/(mol K)
Rotational constants (GHz): 1.148, 0.169, 0.154

## C[C@@H](c1c(OC(F)(F)F)ncc(F)c1N)[C@@]12CCCN[C@@H]1NCN2, C14H19F4N5O

43
C[C@@H](c1c(OC(F)(F)F)ncc(F)c1N)[C@@]12CCCN[C@@H]1NCN2
C -1.175 -0.851 -1.822
H -2.622 2.978 -0.268
H 2.537 -1.666 -0.431
H 0.040 1.624 2.706
H 2.609 -2.091 2.461
H -0.424 -1.492 0.500
H 0.484 -0.861 3.000
H -2.767 0.652 -4.196
C -2.543 1.368 -2.201
H 0.659 2.353 -0.761
C 1.454 0.668 0.022
C -1.308 -0.026 -0.697
O -0.427 -2.004 -1.603
N -2.244 2.104 0.051
F -3.231 2.507 -2.418
C -0.178 -2.865 -2.619
C 2.871 -1.185 0.499
N 2.795 0.270 0.402
N 1.412 2.116 -0.125
H -1.560 2.125 0.809
H 3.435 0.619 -0.299
C -2.357 0.469 -3.213
F 0.568 -3.835 -2.099
H -2.307 0.424 1.939
N -1.653 -0.657 -3.026
H 0.679 3.606 1.161
C -1.907 -0.555 1.687
H -2.724 -1.157 1.290
H -1.563 -1.031 2.603
C -0.777 -0.474 0.655
N 0.060 1.644 1.693
F -1.274 -3.416 -3.117
C 1.191 -0.499 2.252
H 1.879 0.180 2.756
C -2.020 1.167 -0.914
H 3.910 -1.464 0.656
H 1.146 0.202 -0.921
C 1.077 2.594 1.200
H 1.979 2.583 1.815
C 1.991 -1.663 1.672
F 0.507 -2.312 -3.609
C 0.456 0.309 1.174
H 1.323 -2.456 1.336

Vibrational wavenumbers, cm⁻¹: 12, 22, 31, 56, 57, 79, 120, 134, 160, 165, 169, 179, 206, 233, 247, 274, 308, 310, 334, 338, 358, 377, 398, 420, 459, 464, 475, 487, 496, 503, 549, 564, 588, 625, 628, 645, 655, 673, 687, 712, 728, 774, 789, 789, 794, 819, 859, 867, 894, 903, 910, 923, 926, 945, 975, 988, 1004, 1025, 1042, 1059, 1070, 1096, 1110, 1127, 1141, 1150, 1170, 1185, 1192, 1229, 1234, 1238, 1251, 1258, 1260, 1264, 1277, 1291, 1301, 1338, 1346, 1351, 1356, 1365, 1367, 1373, 1382, 1390, 1409, 1417, 1432, 1453, 1466, 1475, 1486, 1504, 1506, 1511, 1525, 1530, 1535, 1626, 1654, 1683, 2960, 3001, 3038, 3047, 3054, 3056, 3085, 3096, 3104, 3105, 3109, 3120, 3146, 3202, 3301, 3507, 3518, 3538, 3660
Zero-point energy: 910 kJ/mol
Entropy at 298.15 K (vibrations below 60 cm^-1 counted as 60): 623.7 J/(mol K)
Rotational constants (GHz): 0.285, 0.240, 0.160

## C[C@@H](c1c(OC(F)(F)F)ncc(F)c1N)[C@]12CCCN[C@H]1NCN2, C14H19F4N5O

43
C[C@@H](c1c(OC(F)(F)F)ncc(F)c1N)[C@]12CCCN[C@H]1NCN2
H -1.230 1.640 4.782
H -1.100 -2.755 0.986
O -2.686 0.209 0.898
C -3.910 0.756 1.096
N 1.854 -0.481 2.258
C -0.442 -0.159 1.475
H -1.232 1.817 -3.267
C -1.003 1.132 3.856
H 1.929 0.104 -3.333
C -1.682 0.377 1.844
N 1.828 -0.807 -2.906
H -0.739 -0.421 -3.767
H -0.038 2.894 -1.336
H 1.138 1.418 0.294
F -3.872 2.075 1.226
H 2.201 -0.621 1.312
H -1.203 -0.787 -0.380
C -0.281 -0.932 0.181
H 1.974 -2.041 -0.379
C 0.987 1.095 -0.735
C -0.180 -2.429 0.505
H 1.895 1.364 -1.281
C 2.841 -0.965 -1.850
C -0.352 1.364 -2.814
F 1.232 0.812 4.529
H 3.424 -1.874 -1.989
H -1.116 1.599 -0.829
H 2.524 -0.156 2.932
F -4.619 0.473 0.009
C 0.253 0.652 3.615
C 0.512 -0.857 -2.233
N -1.989 0.995 2.958
H 0.177 -1.897 -2.227
H -0.049 -3.032 -0.394
H 0.640 -2.638 1.193
H 3.527 -0.118 -1.851
C 0.820 -0.427 -0.781
C 0.585 -0.006 2.421
N -0.534 -0.081 -2.839
N 2.135 -1.056 -0.557
H 0.521 1.706 -3.392
F -4.545 0.245 2.140
C -0.195 1.816 -1.373

Vibrational wavenumbers, cm⁻¹: 14, 39, 57, 63, 83, 112, 125, 147, 160, 168, 170, 196, 203, 224, 268, 282, 314, 328, 334, 346, 376, 391, 397, 415, 420, 460, 474, 494, 510, 519, 550, 557, 583, 604, 625, 628, 668, 677, 692, 704, 714, 729, 735, 746, 792, 819, 827, 861, 896, 904, 915, 924, 926, 966, 972, 987, 1017, 1023, 1039, 1061, 1072, 1082, 1091, 1119, 1132, 1147, 1176, 1187, 1214, 1220, 1235, 1246, 1248, 1254, 1265, 1270, 1282, 1293, 1309, 1341, 1345, 1347, 1358, 1373, 1380, 1382, 1386, 1399, 1411, 1422, 1458, 1463, 1478, 1490, 1497, 1504, 1507, 1522, 1523, 1536, 1543, 1633, 1658, 1701, 2935, 3032, 3035, 3040, 3050, 3051, 3092, 3092, 3096, 3098, 3102, 3112, 3121, 3200, 3367, 3505, 3538, 3559, 3659
Zero-point energy: 912 kJ/mol
Entropy at 298.15 K (vibrations below 60 cm^-1 counted as 60): 616.2 J/(mol K)
Rotational constants (GHz): 0.313, 0.206, 0.146

## C[C@@H](O)S(C)(=O)=O, C3H8O3S

15
C[C@@H](O)S(C)(=O)=O
S -0.675 0.823 0.560
O -0.281 1.435 1.801
H 0.596 -1.112 -1.425
O -2.061 0.733 0.204
H 0.230 -2.601 -0.557
C 0.007 -0.844 0.620
C -0.076 -1.568 -0.701
C 0.202 1.631 -0.741
O 1.343 -0.775 1.035
H -0.638 -1.317 1.369
H -0.108 1.220 -1.696
H -0.077 2.680 -0.668
H 1.268 1.508 -0.574
H 1.365 -0.266 1.854
H -1.095 -1.546 -1.080

Vibrational wavenumbers, cm⁻¹: 84, 178, 200, 215, 246, 313, 320, 414, 446, 477, 480, 536, 668, 803, 929, 971, 976, 1053, 1090, 1152, 1179, 1296, 1324, 1353, 1365, 1402, 1437, 1459, 1467, 1497, 1510, 3020, 3059, 3065, 3142, 3153, 3171, 3182, 3781
Zero-point energy: 313 kJ/mol
Entropy at 298.15 K (vibrations below 60 cm^-1 counted as 60): 367.7 J/(mol K)
Rotational constants (GHz): 3.069, 2.037, 1.763

## CS(=O)(=O)CNS(=O)(=O)CS(C)(=O)=O, C4H11NO6S3

25
CS(=O)(=O)CNS(=O)(=O)CS(C)(=O)=O
H 3.342 0.204 -1.201
O -4.245 0.469 0.693
C -1.772 -0.086 0.178
O 0.397 -0.027 2.100
H 2.171 -1.784 0.838
O -2.987 1.992 -0.821
N -0.497 0.526 -0.114
O 0.920 -0.775 -2.278
C 3.426 -0.812 -1.572
H -0.294 0.701 -1.091
S 1.842 -1.573 -1.519
H -3.257 2.882 1.870
H 4.118 -1.406 -0.982
O 1.842 1.059 0.383
O 1.984 -2.967 -1.800
H -1.537 2.556 1.506
H 0.520 -2.177 0.306
C 1.345 -1.473 0.200
C -2.502 2.112 1.733
H -2.448 1.467 2.606
H -1.728 -0.636 1.116
H -2.125 -0.735 -0.625
S 0.815 0.143 0.749
S -3.044 1.167 0.348
H 3.714 -0.826 -2.621

Vibrational wavenumbers, cm⁻¹: 20, 30, 47, 69, 102, 145, 174, 180, 200, 203, 242, 258, 274, 295, 301, 342, 350, 359, 457, 469, 484, 500, 518, 525, 559, 629, 703, 710, 754, 780, 798, 862, 877, 952, 971, 987, 991, 1010, 1115, 1138, 1174, 1182, 1204, 1240, 1250, 1332, 1357, 1358, 1382, 1388, 1406, 1414, 1446, 1458, 1459, 1463, 1470, 1485, 3064, 3065, 3066, 3076, 3148, 3148, 3170, 3172, 3183, 3189, 3554
Zero-point energy: 477 kJ/mol
Entropy at 298.15 K (vibrations below 60 cm^-1 counted as 60): 532.0 J/(mol K)
Rotational constants (GHz): 1.036, 0.267, 0.244